# Vibrations, calculated (isolated molecules, harmonic)

## CCO[C@H]1c2cnn(C(F)(F)F)c2SC[C@@H]1NOB(O)O, C9H13BF3N3O4S

Frequencies (harmonic, cm-1): 22, 34, 42, 44, 56, 64, 82, 87, 135, 144, 174, 177, 196, 215, 231, 262, 296, 314, 335, 383, 401, 414, 424, 440, 456, 482, 498, 510, 532, 576, 588, 599, 635, 659, 662, 681, 713, 779, 789, 807, 831, 861, 867, 888, 904, 936, 986, 1001, 1020, 1030, 1061, 1076, 1095, 1111, 1122, 1143, 1147, 1177, 1201, 1218, 1227, 1240, 1267, 1284, 1291, 1324, 1334, 1349, 1380, 1383, 1396, 1411, 1421, 1424, 1432, 1469, 1480, 1488, 1497, 1506, 1516, 1521, 1594, 3024, 3032, 3040, 3056, 3068, 3100, 3121, 3127, 3128, 3252, 3463, 3776, 3894
Zero-point energy: 6.814 eV
Entropy at 298.15 K (vibrations below 60 cm^-1 counted as 60): 620.3 J/(mol K)
Rotational constants (GHz): 0.487, 0.160, 0.131

## FC(F)(F)Oc1ccc(Oc2ccccc2)o1, C11H7F3O3

Frequencies (harmonic, cm-1): 22, 24, 35, 56, 82, 108, 201, 263, 284, 330, 350, 395, 417, 439, 504, 526, 550, 572, 616, 620, 638, 669, 695, 699, 759, 765, 784, 803, 834, 840, 850, 908, 909, 980, 998, 1000, 1017, 1019, 1028, 1045, 1102, 1171, 1189, 1217, 1230, 1234, 1246, 1288, 1295, 1317, 1326, 1357, 1397, 1494, 1529, 1637, 1645, 1655, 1682, 3188, 3195, 3206, 3211, 3216, 3277, 3287
Zero-point energy: 4.477 eV
Entropy at 298.15 K (vibrations below 60 cm^-1 counted as 60): 494.4 J/(mol K)
Rotational constants (GHz): 0.961, 0.256, 0.221

## CC(=O)[C@]1(Cl)C[C@H](F)[C@@H](C=O)C1, C8H10ClFO2

Frequencies (harmonic, cm-1): 34, 66, 77, 102, 142, 184, 188, 200, 244, 281, 329, 372, 425, 473, 478, 534, 575, 658, 689, 724, 849, 867, 883, 933, 962, 985, 1000, 1018, 1052, 1063, 1097, 1134, 1172, 1193, 1213, 1267, 1292, 1305, 1321, 1336, 1374, 1395, 1399, 1424, 1471, 1482, 1489, 1494, 1776, 1776, 2939, 3054, 3063, 3069, 3073, 3134, 3134, 3141, 3153, 3168
Zero-point energy: 4.632 eV
Entropy at 298.15 K (vibrations below 60 cm^-1 counted as 60): 460.0 J/(mol K)
Rotational constants (GHz): 1.218, 0.626, 0.527